Relaxed molecules, calculated positions (bohr). Atoms in the order of the SMILES, hydrogens last

13
C5H4N2O2
C 5.047 1.826 -0.114
C 3.408 0.339 0.407
C 1.388 -1.429 1.050
N -1.130 -0.357 0.603
C -2.027 1.365 2.243
N -2.712 2.805 3.742
C -2.316 -0.833 -1.686
O -1.486 -2.250 -3.249
O -4.476 0.463 -1.864
H 6.497 3.135 -0.575
H 1.510 -3.122 -0.107
H 1.501 -1.964 3.031
H -5.205 0.022 -3.474

Bonds of each atom but hydrogen, with their lengths:
C1: C2 2.274, H10 2.007
C2: C1 2.274, C3 2.760
C3: C2 2.760, N4 2.773, H11 2.054, H12 2.055
N4: C3 2.773, C5 2.542, C7 2.622
C5: N4 2.542, N6 2.189
N6: C5 2.189
C7: N4 2.622, O8 2.267, O9 2.525
O8: C7 2.267
O9: C7 2.525, H13 1.822

Double bond: C7=O8
Triple bonds: C1#C2, C5#N6

SMILES: C#CCN(C#N)C(=O)O

---

18
C6H9FS2
C 3.376 2.032 4.095
C 3.144 -0.011 2.258
C 2.926 -1.699 0.741
C 2.610 -3.716 -1.098
S -0.618 -4.025 -2.279
S -1.051 -0.824 -4.352
C -2.266 1.435 -2.079
C -4.971 0.847 -1.395
F -5.808 2.602 0.370
H 5.137 3.059 3.828
H 1.818 3.364 3.897
H 3.342 1.292 6.013
H 3.024 -5.552 -0.257
H 3.851 -3.451 -2.715
H -1.059 1.441 -0.418
H -2.133 3.267 -3.015
H -5.123 -1.022 -0.549
H -6.199 0.965 -3.040

Bonds of each atom but hydrogen, with their lengths:
C1: C2 2.757, H10 2.056, H11 2.059, H12 2.056
C2: C1 2.757, C3 2.280
C3: C2 2.280, C4 2.748
C4: C3 2.748, S5 3.451, H13 2.061, H14 2.055
S5: C4 3.451, S6 3.838
S6: S5 3.838, C7 3.427
C7: S6 3.427, C8 2.851, H15 2.053, H16 2.062
C8: C7 2.851, F9 2.626, H17 2.057, H18 2.056
F9: C8 2.626

Triple bond: C2#C3

SMILES: CC#CCSSCCF